**Reaction enthalpies from bond strengths, calculated (gas phase, 298.15 K, bond dissociation enthalpies in kJ/mol, from a machine-learned potential, ±1.8 kJ/mol)**

C=CC(C)O + methane, C → methanol, CO + 1-butene, C=CCC; broken O-C in C=CC(C)O 338, C-H in methane, C 438; formed O-C in methanol, CO 384, C-H in 1-butene, C=CCC 353; ΔH 776 - 737 = 39 kJ/mol